## Bond lengths and angles of CC(=O)[C@@H]1N(C(C)(C)CC(=O)O)C[C@@H](/C=N\O)C[C@@]1(C)P(C)C, computed (isolated molecules, atoms numbered as in the SMILES, hydrogens last)

bond     length (Å)
C1-C2    1.509
C2=O3    1.214
C2-C4    1.540
C4-N5    1.461
N5-C6    1.486
C6-C7    1.528
C6-C8    1.531
C6-C9    1.539
C9-C10   1.506
C10=O11  1.204
C10-O12  1.351
N5-C13   1.462
C13-C14  1.524
C14-C15  1.500
C15=N16  1.277
N16-O17  1.413
C14-C18  1.533
C18-C19  1.535
C19-C20  1.530
C19-P21  1.891
P21-C22  1.838
P21-C23  1.844
C19-C4   1.554

angle      value (degrees)
C1-C2-O3   120.9
C1-C2-C4   117.0
O3-C2-C4   122.1
C2-C4-N5   114.9
C2-C4-C19  110.6
N5-C4-C19  110.1
C4-N5-C6   118.0
C4-N5-C13  112.9
C6-N5-C13  115.3
N5-C6-C7   110.5
N5-C6-C8   112.6
N5-C6-C9   105.1
C7-C6-C8   109.8
C7-C6-C9   107.1